Geometry, computed (gas phase, Å, at the energy minimum)

**CC(=O)C[C@H]1NC(=O)[C@@H]1c1ccncc1, C11H12N2O2**

Rotational constants (GHz): 1.106, 0.319, 0.285

27
C11H12N2O2
C 0.87 -1.72 -0.21
N -0.71 -0.60 -1.80
C -1.22 2.81 2.68
N -0.98 3.90 1.95
H 3.36 -3.10 -0.03
H -1.38 2.97 3.74
O -2.96 0.05 -1.54
H 2.09 -4.21 -0.53
C 2.72 -3.38 -0.86
C 1.86 -2.21 -1.25
C 0.17 -0.45 -0.64
H -1.47 0.68 2.80
O 1.94 -1.67 -2.33
C -1.08 -0.02 0.18
C -1.06 1.34 0.79
H 1.39 -1.57 0.74
H -1.40 -0.78 0.90
C -0.83 2.48 0.02
H 3.32 -3.69 -1.71
H -0.61 4.61 0.06
C -1.27 1.52 2.15
H 0.14 -2.52 -0.04
H 0.89 0.36 -0.76
C -0.79 3.72 0.64
C -1.84 -0.16 -1.17
H -0.68 2.40 -1.05
H -0.49 -0.78 -2.76

**CC(=O)N[C@H]1C(=O)N[C@@H]1Br, C5H7BrN2O2**

Rotational constants (GHz): 1.624, 0.531, 0.447

17
C5H7BrN2O2
H -2.88 -1.31 0.63
H -1.85 -2.44 1.53
C 1.51 0.09 -1.19
H -2.28 -0.90 2.25
C -0.78 -0.77 0.77
H 1.59 -0.95 -0.88
O 0.83 2.35 1.08
N -0.92 0.03 -0.33
C 1.04 1.59 0.19
O 0.32 -0.96 1.26
Br 1.99 0.15 -3.07
C 0.17 0.79 -0.82
N 2.18 1.05 -0.36
H -1.84 0.20 -0.69
H 3.13 1.04 -0.02
C -2.04 -1.39 1.31
H -0.17 1.43 -1.64

**CC(=O)N[C@H]1C(=O)N[C@H]1C#N, C6H7N3O2**

Rotational constants (GHz): 1.617, 0.896, 0.697

18
C6H7N3O2
C 1.65 1.56 -0.16
H -2.19 -1.76 2.42
C 0.25 0.87 -1.57
N 1.57 1.48 -1.53
H 0.82 -0.48 1.25
H -0.51 1.88 0.24
O -2.17 -0.11 0.35
C -1.22 -0.61 0.93
N 0.02 -0.05 0.83
C 0.24 -0.53 -1.97
N 0.27 -1.65 -2.26
H -0.43 -2.02 2.38
H -1.48 -2.70 1.11
H 2.28 1.58 -2.24
C 0.20 1.09 -0.01
H -0.50 1.43 -2.13
C -1.32 -1.85 1.78
O 2.53 1.86 0.60

**CC(=O)N[C@H]1C(=O)N[C@H]1C=O, C6H8N2O3**

Rotational constants (GHz): 1.602, 0.878, 0.693

19
C6H8N2O3
O -1.99 1.96 -0.17
C 2.84 0.80 -0.06
H -0.77 1.38 -1.68
H 3.70 0.26 -0.45
H -1.90 -0.85 -1.53
C -1.43 -1.13 1.33
N -2.47 -0.69 0.54
H -3.33 -0.26 0.84
H 0.93 -0.12 1.45
H 2.85 1.79 -0.49
N 0.71 -0.25 0.47
H 2.92 0.88 1.02
O 1.35 -0.16 -1.67
H -0.17 -2.00 -0.29
C -1.63 -0.36 -0.60
C -1.44 1.12 -0.84
O -1.33 -1.41 2.49
C -0.44 -1.04 0.15
C 1.59 0.08 -0.50

**CC(=O)N[C@H]1C(=O)N[C@@H]1C=O, C6H8N2O3**

Rotational constants (GHz): 1.581, 0.827, 0.575

19
C6H8N2O3
H 1.45 -0.46 0.70
H -1.21 -0.49 1.49
H 0.47 -2.73 -2.04
C 0.24 -2.18 0.04
C 0.48 -0.67 0.25
H -1.23 2.61 2.47
H 1.99 0.99 -1.76
N 0.37 -2.05 -1.31
C -1.69 2.06 1.66
H -2.20 2.78 1.01
O 2.64 -0.81 -2.41
O 0.00 -3.09 0.78
N -0.58 0.03 0.90
C -0.60 1.39 0.87
C 0.54 -0.60 -1.31
C 1.83 -0.09 -1.88
H -2.42 1.36 2.06
O 0.22 2.00 0.21
H -0.30 -0.04 -1.73

**CC(=O)N[C@H]1C(=O)N[C@H]1CF, C6H9FN2O2**

Rotational constants (GHz): 1.355, 0.859, 0.594

20
C6H9FN2O2
C -0.26 -0.05 -1.10
H -1.63 0.12 3.06
H -1.09 1.47 0.09
C 1.15 -0.69 -1.01
O -1.27 -1.56 0.92
H 1.41 -1.40 1.00
O 0.07 2.09 -2.42
F 3.18 -0.92 0.15
H 1.20 -1.70 -1.43
N -0.86 0.49 0.09
H 1.75 0.34 0.78
C -1.42 -0.35 1.01
C 0.42 1.03 -1.96
H 2.51 0.58 -2.30
C 1.83 -0.65 0.33
C -2.17 0.30 2.14
H -3.15 -0.17 2.22
H -0.96 -0.67 -1.65
H -2.29 1.37 2.00
N 1.60 0.35 -1.94